Calculated bonds broken and formed (isolated molecules, 298.15 K, bond dissociation enthalpies in kJ/mol, machine-learned potential, ±2 kJ/mol):

CC(C(=O)O)C(=O)O + OO -> CC(O)C(=O)O + O=C(O)O: ΔH -286.7 kJ/mol
  broken: C-C in CC(C(=O)O)C(=O)O 341.4, O-O in OO 209.5
  formed: C-O in CC(O)C(=O)O 372.4, C-O in O=C(O)O 465.2

CC(C(=O)O)C(C)(C)C + C -> CC(C)C(C)(C)C + O=CO: ΔH 42.7 kJ/mol
  broken: C-C in CC(C(=O)O)C(C)(C)C 378.7, C-H in C 438.0
  formed: C-C in CC(C)C(C)(C)C 362.4, C-H in O=CO 411.6

CC(C(=O)O)S(C)=O + O -> CO + CS(=O)CC(=O)O: ΔH 72.3 kJ/mol
  broken: C-C in CC(C(=O)O)S(C)=O 366.6, O-H in O 496.4
  formed: C-O in CO 384.1, C-H in CS(=O)CC(=O)O 406.6

CC(C)CCC(=O)O + C -> COC(=O)CCC(C)C + [H][H]: ΔH 94.7 kJ/mol
  broken: O-H in CC(C)CCC(=O)O 457.5, C-H in C 438.0
  formed: O-C in COC(=O)CCC(C)C 365.4, H-H in [H][H] 435.4